Calculated positions (Å), displacements from the relaxed shape (Å), forces (kcal/mol/Å, ±0.2) and work on the way back, half of force times distance (kcal/mol), distorted molecules. Atoms in the order of the SMILES, hydrogens last

**CN(C)COCOC[SiH3]**

24
positions, displacements, forces, work
C -1.297 -0.074 2.979 0.000 0.000 0.000 0.0 0.0 0.1 0.0
N -0.030 -0.065 2.266 0.000 0.000 0.000 -2.6 -0.9 2.2 0.0
C 0.417 1.288 1.985 0.000 0.000 0.000 -0.4 0.4 -1.3 0.0
C -0.034 -0.895 1.116 0.000 0.000 0.000 -124.1 -3.9 60.9 0.0
O -1.012 -0.453 0.159 0.000 0.000 0.000 -3.7 0.4 -2.1 0.0
C -1.005 -1.217 -1.004 0.000 0.000 0.000 -0.1 1.0 0.7 0.0
O 0.142 -1.017 -1.788 0.000 0.000 0.000 0.5 -0.6 0.2 0.0
C 0.219 0.305 -2.315 0.000 0.000 0.000 0.0 0.5 -0.1 0.0
Si 1.817 0.443 -3.295 0.000 0.000 0.000 0.0 -0.1 0.3 0.0
H -1.591 -1.103 3.182 0.000 0.000 0.000 0.2 0.4 -0.2 0.0
H -1.173 0.442 3.929 0.000 0.000 0.000 -0.1 0.2 0.3 0.0
H -2.101 0.413 2.416 0.000 0.000 0.000 0.2 -0.1 0.2 0.0
H -0.293 1.847 1.363 0.000 0.000 0.000 0.4 -0.3 0.4 0.0
H 0.548 1.823 2.924 0.000 0.000 0.000 0.3 0.0 0.1 0.0
H 1.378 1.253 1.473 0.000 0.000 0.000 0.0 0.2 0.1 0.0
H -0.280 -1.921 1.405 0.000 0.000 0.000 -2.0 -0.2 1.3 0.0
H 0.835 -0.877 0.707 -0.118 -0.002 0.056 131.5 3.5 -62.7 9.5
H -1.014 -2.286 -0.777 0.000 0.000 0.000 -0.1 -0.1 0.1 0.0
H -1.900 -0.930 -1.560 0.000 0.000 0.000 -0.2 0.0 -0.2 0.0
H 0.200 1.043 -1.506 0.000 0.000 0.000 0.0 -0.1 -0.1 0.0
H -0.650 0.507 -2.954 0.000 0.000 0.000 0.2 -0.1 0.1 0.0
H 2.969 0.208 -2.405 0.000 0.000 0.000 -0.2 0.0 -0.2 0.0
H 1.830 -0.542 -4.391 0.000 0.000 0.000 0.1 0.1 0.0 0.0
H 1.904 1.806 -3.856 0.000 0.000 0.000 0.0 0.0 -0.1 0.0

Sum of the work: 9.5 kcal/mol. Energy above the relaxed shape: 8.3 kcal/mol

**C[C@H](O)COS(=O)(=O)O**

17
positions, displacements, forces, work
C -0.006 1.341 -1.411 0.000 0.000 0.000 -1.9 -0.3 -1.5 0.0
C 0.126 -0.144 -1.164 0.000 0.000 0.000 17.4 4.7 -1.7 0.0
O -1.179 -0.621 -0.807 0.000 0.000 0.000 9.1 -0.3 4.0 0.0
C 1.231 -0.456 -0.124 0.078 0.027 -0.025 -124.7 -55.2 41.6 6.1
O 0.917 0.195 1.148 0.000 0.000 0.000 12.1 5.1 -6.4 0.0
S -0.196 -0.368 2.120 0.000 0.000 0.000 4.9 -1.9 -6.8 0.0
O -0.354 -1.757 1.847 0.000 0.000 0.000 -0.2 -0.5 -0.3 0.0
O 0.121 0.110 3.404 0.000 0.000 0.000 -0.4 0.1 -0.3 0.0
O -1.470 0.397 1.653 0.000 0.000 0.000 -0.3 0.1 -0.5 0.0
H -0.755 1.523 -2.178 0.000 0.000 0.000 0.1 0.6 0.1 0.0
H -0.300 1.857 -0.499 0.000 0.000 0.000 0.0 -0.1 0.3 0.0
H 0.945 1.752 -1.746 0.000 0.000 0.000 0.1 0.0 -0.2 0.0
H 0.448 -0.648 -2.080 0.000 0.000 0.000 -1.8 0.0 -1.7 0.0
H -1.120 -1.557 -0.588 0.000 0.000 0.000 0.0 -0.7 0.4 0.0
H 2.134 -0.138 -0.415 0.000 0.000 0.000 74.6 28.5 -21.3 0.0
H 1.190 -1.556 0.086 0.000 0.000 0.000 10.4 19.5 -6.4 0.0
H -1.654 0.099 0.731 0.000 0.000 0.000 0.5 0.3 0.9 0.0

Sum of the work: 6.1 kcal/mol. Energy above the relaxed shape: 5.8 kcal/mol

**C#C[C@H]1CCN=N1**

13
positions, displacements, forces, work
C -0.860 -0.043 2.768 0.098 0.112 -0.025 -237.5 -25.6 410.9 18.2
C -0.382 -0.068 1.786 -0.083 -0.002 -0.003 197.8 -6.4 -335.5 7.7
C 0.446 -0.097 0.576 -0.019 -0.123 0.021 24.2 47.9 15.3 3.0
C -0.328 -0.636 -0.680 -0.164 0.025 -0.024 330.6 -53.8 -2.0 27.8
C 0.267 0.344 -1.677 0.024 0.059 0.098 -76.5 -77.7 -126.3 9.4
N 0.427 1.552 -1.093 -0.084 -0.030 0.009 54.7 77.6 74.9 3.1
N 0.703 1.491 0.145 0.079 0.026 0.022 -43.6 -33.7 -38.2 2.6
H -1.563 -0.287 3.761 -0.031 -0.062 0.078 60.1 27.5 -77.6 4.8
H 1.618 -0.280 0.825 0.133 0.045 0.092 -68.0 -15.5 -18.8 5.7
H 0.211 -1.717 -0.875 0.006 -0.044 -0.083 -43.1 55.1 6.1 1.6
H -1.238 -0.698 -0.594 0.006 -0.005 -0.052 -216.6 -8.4 22.5 1.2
H -0.477 0.435 -2.591 0.033 -0.005 -0.049 24.8 3.5 38.0 0.5
H 1.148 -0.008 -2.290 -0.026 -0.006 -0.023 -7.0 9.8 30.7 0.3

Sum of the work: 86.0 kcal/mol. Energy above the relaxed shape: 85.5 kcal/mol

**NC(=O)C(=C=O)CCF**

15
positions, displacements, forces, work
N -1.021 -1.324 -1.948 0.002 -0.015 -0.028 -50.0 -3.8 -35.8 -0.5
C -0.416 -0.247 -1.361 0.011 -0.025 -0.020 -2.0 34.5 -18.5 0.3
O -0.480 0.886 -1.833 0.046 -0.010 -0.023 -5.4 -15.7 1.3 0.1
C 0.398 -0.440 -0.163 0.009 0.013 -0.032 -15.2 2.2 2.2 0.1
C 0.532 -1.660 0.286 -0.027 0.016 -0.049 17.6 -55.2 33.7 1.5
O 0.703 -2.748 0.703 -0.001 0.012 -0.014 -8.6 36.8 -18.6 -0.4
C 0.931 0.723 0.592 -0.054 -0.016 0.021 63.4 43.5 7.7 2.0
C 0.019 1.516 1.487 0.049 0.056 0.058 -68.6 -60.1 -54.8 5.0
F -0.466 0.617 2.451 -0.045 -0.010 -0.020 11.1 20.0 14.1 0.5
H -1.220 -2.152 -1.374 -0.032 -0.007 0.015 1.4 16.6 -13.7 0.2
H -1.765 -1.082 -2.722 -0.087 0.018 -0.070 51.6 -14.9 54.1 4.3
H 1.812 0.436 1.227 -0.018 -0.005 0.036 -13.8 0.0 -17.5 0.2
H 1.297 1.515 -0.130 -0.049 0.088 0.064 -3.8 -26.5 9.1 0.8
H -0.874 1.671 0.833 0.043 -0.046 -0.020 11.0 14.2 15.5 0.2
H 0.398 2.450 1.821 -0.001 0.091 -0.047 11.3 8.5 21.1 0.1

Sum of the work: 14.3 kcal/mol. Energy above the relaxed shape: 14.8 kcal/mol